Calculated positions (Å), a relaxed molecule. Atoms in the order of the SMILES, hydrogens last

CC(C)(C)c1nccc(C2CCC2)n1:

Bonds of each atom but hydrogen, with their lengths:
C1: C2 1.525, H15 1.091, H16 1.087, H17 1.090
C2: C1 1.525, C3 1.529, C4 1.534, C5 1.519
C3: C2 1.529, H18 1.087, H19 1.090, H20 1.092
C4: C2 1.534, H21 1.091, H22 1.089, H23 1.091
C5: C2 1.519, N6 1.337, N14 1.338
N6: C5 1.337, C7 1.333
C7: N6 1.333, C8 1.384, H24 1.083
C8: C7 1.384, C9 1.390, H25 1.081
C9: C8 1.390, C10 1.493, N14 1.336
C10: C9 1.493, C11 1.550, C13 1.549, H26 1.091
C11: C10 1.550, C12 1.543, H27 1.089, H28 1.088
C12: C11 1.543, C13 1.543, H29 1.087, H30 1.088
C13: C10 1.549, C12 1.543, H31 1.089, H32 1.088
N14: C5 1.338, C9 1.336

Angles: C1–C2–C3 110°, C1–C2–C4 110°, C1–C2–C5 111°, C3–C2–C4 109°, C3–C2–C5 110°, C4–C2–C5 107°, C2–C5–N6 118°, C2–C5–N14 117°, N6–C5–N14 125°, C5–N6–C7 116°, N6–C7–C8 123°, C7–C8–C9 117°, C8–C9–C10 122°, C8–C9–N14 121°, C10–C9–N14 117°, C9–C10–C11 118°, C9–C10–C13 118°, C11–C10–C13 88°, C10–C11–C12 89°, C11–C12–C13 88°, C10–C13–C12 89°, C5–N14–C9 118°

32
CC(C)(C)c1nccc(C2CCC2)n1
C 1.414 -3.207 0.833
C 1.388 -1.765 0.338
C 1.528 -1.745 -1.184
C 2.550 -0.985 0.965
C 0.107 -1.063 0.755
N -0.585 -1.573 1.779
C -1.674 -0.899 2.149
C -2.086 0.262 1.518
C -1.305 0.716 0.461
C -1.642 1.949 -0.311
C -1.706 1.843 -1.856
C -1.049 3.237 -1.939
C -0.543 3.025 -0.497
N -0.206 0.054 0.089
H 2.343 -3.679 0.509
H 1.352 -3.258 1.917
H 0.579 -3.776 0.425
H 1.548 -0.726 -1.562
H 0.699 -2.270 -1.659
H 2.456 -2.245 -1.469
H 2.475 -0.989 2.053
H 2.549 0.048 0.619
H 3.499 -1.445 0.685
H -2.232 -1.310 2.981
H -2.976 0.790 1.829
H -2.556 2.396 0.082
H -1.024 1.065 -2.195
H -2.686 1.702 -2.308
H -0.308 3.401 -2.717
H -1.796 4.027 -1.986
H -0.550 3.871 0.188
H 0.436 2.550 -0.489